Computed electron affinities of radicals (gas phase, 298.15 K, machine-learned potential, ±0.6 kcal/mol)

{"radical": "CCN1CCC([O])CC1", "anion": "CCN1CCC([O-])CC1", "electron_affinity_kcal_per_mol": 46.6}
{"radical": "[CH2]S(=O)(=O)c1cccc(C)n1", "anion": "[CH2-]S(=O)(=O)c1cccc(C)n1", "electron_affinity_kcal_per_mol": 54.0}
{"radical": "[CH2]C(=O)Nc1cnc(C(F)(F)F)cn1", "anion": "[CH2-]C(=O)Nc1cnc(C(F)(F)F)cn1", "electron_affinity_kcal_per_mol": 59.5}
{"radical": "CC(=O)[N]c1cnc(C(F)(F)F)cn1", "anion": "CC(=O)[N-]c1cnc(C(F)(F)F)cn1", "electron_affinity_kcal_per_mol": 81.4}